Calculated isomers of C9H12N2 (gas phase, 298.15 K, machine-learned potential, ±0.9 kJ/mol)

isomer: enthalpy above the lowest of these (kJ/mol)
- N#CC/C=C/C=C/C=C/CN: 0.0
- N#CC/C=C/C=C\C=C\CN: 4.7
- N#CC/C=C/C=C/C=C\CN: 6.0
- N#CC/C=C/C=C\C=C/CN: 16.5